**Bond dissociation enthalpy by substituent (computed, gas phase, 298.15 K, ±0.02 eV)**

{"substituent": "bromo", "molecule": "CC(CBr)CS(C)(=O)=O", "product": "C[CH]CBr + [CH2]S(C)(=O)=O", "bond_dissociation_enthalpy_ev": 3.826}
{"substituent": "tert-butyl", "molecule": "CC(CC(C)(C)C)CS(C)(=O)=O", "product": "C[CH]CC(C)(C)C + [CH2]S(C)(=O)=O", "bond_dissociation_enthalpy_ev": 3.866}
{"substituent": "trifluoromethyl", "molecule": "CC(CC(F)(F)F)CS(C)(=O)=O", "product": "C[CH]CC(F)(F)F + [CH2]S(C)(=O)=O", "bond_dissociation_enthalpy_ev": 3.891}
{"substituent": "methylsulfonyl", "molecule": "CC(CS(C)(=O)=O)CS(C)(=O)=O", "product": "C[CH]CS(C)(=O)=O + [CH2]S(C)(=O)=O", "bond_dissociation_enthalpy_ev": 3.900}
{"substituent": "chloro", "molecule": "CC(CCl)CS(C)(=O)=O", "product": "C[CH]CCl + [CH2]S(C)(=O)=O", "bond_dissociation_enthalpy_ev": 3.912}
{"substituent": "isopropyl", "molecule": "CC(C)CC(C)CS(C)(=O)=O", "product": "C[CH]CC(C)C + [CH2]S(C)(=O)=O", "bond_dissociation_enthalpy_ev": 3.918}
{"substituent": "methyl", "molecule": "CCC(C)CS(C)(=O)=O", "product": "C[CH]CC + [CH2]S(C)(=O)=O", "bond_dissociation_enthalpy_ev": 3.919}
{"substituent": "ethyl", "molecule": "CCCC(C)CS(C)(=O)=O", "product": "C[CH]CCC + [CH2]S(C)(=O)=O", "bond_dissociation_enthalpy_ev": 3.922}
{"substituent": "mercapto", "molecule": "CC(CS)CS(C)(=O)=O", "product": "C[CH]CS + [CH2]S(C)(=O)=O", "bond_dissociation_enthalpy_ev": 3.926}
{"substituent": "H", "molecule": "CC(C)CS(C)(=O)=O", "product": "C[CH]C + [CH2]S(C)(=O)=O", "bond_dissociation_enthalpy_ev": 3.934}
{"substituent": "nitro", "molecule": "CC(C[N+](=O)[O-])CS(C)(=O)=O", "product": "C[CH]C[N+](=O)[O-] + [CH2]S(C)(=O)=O", "bond_dissociation_enthalpy_ev": 3.945}
{"substituent": "methylthio", "molecule": "CSCC(C)CS(C)(=O)=O", "product": "C[CH]CSC + [CH2]S(C)(=O)=O", "bond_dissociation_enthalpy_ev": 3.951}
{"substituent": "cyclopropyl", "molecule": "CC(CC1CC1)CS(C)(=O)=O", "product": "C[CH]CC1CC1 + [CH2]S(C)(=O)=O", "bond_dissociation_enthalpy_ev": 3.959}
{"substituent": "aminomethyl", "molecule": "CC(CCN)CS(C)(=O)=O", "product": "C[CH]CCN + [CH2]S(C)(=O)=O", "bond_dissociation_enthalpy_ev": 3.969}
{"substituent": "fluoro", "molecule": "CC(CF)CS(C)(=O)=O", "product": "C[CH]CF + [CH2]S(C)(=O)=O", "bond_dissociation_enthalpy_ev": 3.978}
{"substituent": "benzyl", "molecule": "CC(CCc1ccccc1)CS(C)(=O)=O", "product": "C[CH]CCc1ccccc1 + [CH2]S(C)(=O)=O", "bond_dissociation_enthalpy_ev": 3.982}
{"substituent": "vinyl", "molecule": "C=CCC(C)CS(C)(=O)=O", "product": "C=CC[CH]C + [CH2]S(C)(=O)=O", "bond_dissociation_enthalpy_ev": 3.985}
{"substituent": "carboxy", "molecule": "CC(CC(=O)O)CS(C)(=O)=O", "product": "C[CH]CC(=O)O + [CH2]S(C)(=O)=O", "bond_dissociation_enthalpy_ev": 3.993}
{"substituent": "formyl", "molecule": "CC(CC=O)CS(C)(=O)=O", "product": "C[CH]CC=O + [CH2]S(C)(=O)=O", "bond_dissociation_enthalpy_ev": 3.998}
{"substituent": "acetoxy", "molecule": "CC(=O)OCC(C)CS(C)(=O)=O", "product": "C[CH]COC(C)=O + [CH2]S(C)(=O)=O", "bond_dissociation_enthalpy_ev": 4.000}
{"substituent": "phenyl", "molecule": "CC(Cc1ccccc1)CS(C)(=O)=O", "product": "C[CH]Cc1ccccc1 + [CH2]S(C)(=O)=O", "bond_dissociation_enthalpy_ev": 4.008}
{"substituent": "dimethylamino", "molecule": "CC(CN(C)C)CS(C)(=O)=O", "product": "C[CH]CN(C)C + [CH2]S(C)(=O)=O", "bond_dissociation_enthalpy_ev": 4.012}
{"substituent": "ethynyl", "molecule": "C#CCC(C)CS(C)(=O)=O", "product": "C#CC[CH]C + [CH2]S(C)(=O)=O", "bond_dissociation_enthalpy_ev": 4.014}
{"substituent": "methoxy", "molecule": "COCC(C)CS(C)(=O)=O", "product": "C[CH]COC + [CH2]S(C)(=O)=O", "bond_dissociation_enthalpy_ev": 4.025}
{"substituent": "methoxycarbonyl", "molecule": "COC(=O)CC(C)CS(C)(=O)=O", "product": "C[CH]CC(=O)OC + [CH2]S(C)(=O)=O", "bond_dissociation_enthalpy_ev": 4.028}
{"substituent": "cyano", "molecule": "CC(CC#N)CS(C)(=O)=O", "product": "C[CH]CC#N + [CH2]S(C)(=O)=O", "bond_dissociation_enthalpy_ev": 4.032}
{"substituent": "hydroxymethyl", "molecule": "CC(CCO)CS(C)(=O)=O", "product": "C[CH]CCO + [CH2]S(C)(=O)=O", "bond_dissociation_enthalpy_ev": 4.048}
{"substituent": "amino", "molecule": "CC(CN)CS(C)(=O)=O", "product": "C[CH]CN + [CH2]S(C)(=O)=O", "bond_dissociation_enthalpy_ev": 4.051}
{"substituent": "acetyl", "molecule": "CC(=O)CC(C)CS(C)(=O)=O", "product": "C[CH]CC(C)=O + [CH2]S(C)(=O)=O", "bond_dissociation_enthalpy_ev": 4.069}
{"substituent": "carbamoyl", "molecule": "CC(CC(N)=O)CS(C)(=O)=O", "product": "C[CH]CC(N)=O + [CH2]S(C)(=O)=O", "bond_dissociation_enthalpy_ev": 4.081}
{"substituent": "hydroxy", "molecule": "CC(CO)CS(C)(=O)=O", "product": "C[CH]CO + [CH2]S(C)(=O)=O", "bond_dissociation_enthalpy_ev": 4.084}
{"substituent": "acetamido", "molecule": "CC(=O)NCC(C)CS(C)(=O)=O", "product": "C[CH]CNC(C)=O + [CH2]S(C)(=O)=O", "bond_dissociation_enthalpy_ev": 4.109}

{"substituent": "methoxycarbonyl", "molecule": "COC(=O)C(C=O)CSC", "product": "COC(=O)[CH]CSC + [CH]=O", "bond_dissociation_enthalpy_ev": 3.185}
{"substituent": "allyl", "molecule": "C=CCC(C=O)CSC", "product": "C=CC[CH]CSC + [CH]=O", "bond_dissociation_enthalpy_ev": 3.477}
{"substituent": "methyl", "molecule": "CSCC(C)C=O", "product": "C[CH]CSC + [CH]=O", "bond_dissociation_enthalpy_ev": 3.482}
{"substituent": "fluoro", "molecule": "CSCC(F)C=O", "product": "CSC[CH]F + [CH]=O", "bond_dissociation_enthalpy_ev": 3.482}
{"substituent": "2-oxopropyl", "molecule": "CSCC(C=O)CC(C)=O", "product": "CSC[CH]CC(C)=O + [CH]=O", "bond_dissociation_enthalpy_ev": 3.528}
{"substituent": "H", "molecule": "CSCCC=O", "product": "[CH2]CSC + [CH]=O", "bond_dissociation_enthalpy_ev": 3.569}

{"substituent": "cyclopropyl", "molecule": "CS(=O)(=O)c1ccc2ccc(C3CC3)cc2n1", "product": "CS(=O)(=O)c1[c]cc2ccc(C3CC3)cc2n1 + [H]", "bond_dissociation_enthalpy_ev": 5.016}
{"substituent": "methoxycarbonyl", "molecule": "COC(=O)c1ccc2ccc(S(C)(=O)=O)nc2c1", "product": "COC(=O)c1ccc2c[c]c(S(C)(=O)=O)nc2c1 + [H]", "bond_dissociation_enthalpy_ev": 5.022}
{"substituent": "tert-butyl", "molecule": "CC(C)(C)c1ccc2ccc(S(C)(=O)=O)nc2c1", "product": "CC(C)(C)c1ccc2c[c]c(S(C)(=O)=O)nc2c1 + [H]", "bond_dissociation_enthalpy_ev": 5.023}
{"substituent": "H", "molecule": "CS(=O)(=O)c1ccc2ccccc2n1", "product": "CS(=O)(=O)c1[c]cc2ccccc2n1 + [H]", "bond_dissociation_enthalpy_ev": 5.023}
{"substituent": "carboxy", "molecule": "CS(=O)(=O)c1ccc2ccc(C(=O)O)cc2n1", "product": "CS(=O)(=O)c1[c]cc2ccc(C(=O)O)cc2n1 + [H]", "bond_dissociation_enthalpy_ev": 5.023}
{"substituent": "isopropyl", "molecule": "CC(C)c1ccc2ccc(S(C)(=O)=O)nc2c1", "product": "CC(C)c1ccc2c[c]c(S(C)(=O)=O)nc2c1 + [H]", "bond_dissociation_enthalpy_ev": 5.023}
{"substituent": "aminomethyl", "molecule": "CS(=O)(=O)c1ccc2ccc(CN)cc2n1", "product": "CS(=O)(=O)c1[c]cc2ccc(CN)cc2n1 + [H]", "bond_dissociation_enthalpy_ev": 5.024}
{"substituent": "ethyl", "molecule": "CCc1ccc2ccc(S(C)(=O)=O)nc2c1", "product": "CCc1ccc2c[c]c(S(C)(=O)=O)nc2c1 + [H]", "bond_dissociation_enthalpy_ev": 5.024}
{"substituent": "ethynyl", "molecule": "C#Cc1ccc2ccc(S(C)(=O)=O)nc2c1", "product": "C#Cc1ccc2c[c]c(S(C)(=O)=O)nc2c1 + [H]", "bond_dissociation_enthalpy_ev": 5.025}
{"substituent": "vinyl", "molecule": "C=Cc1ccc2ccc(S(C)(=O)=O)nc2c1", "product": "C=Cc1ccc2c[c]c(S(C)(=O)=O)nc2c1 + [H]", "bond_dissociation_enthalpy_ev": 5.026}
{"substituent": "methyl", "molecule": "Cc1ccc2ccc(S(C)(=O)=O)nc2c1", "product": "Cc1ccc2c[c]c(S(C)(=O)=O)nc2c1 + [H]", "bond_dissociation_enthalpy_ev": 5.026}
{"substituent": "formyl", "molecule": "CS(=O)(=O)c1ccc2ccc(C=O)cc2n1", "product": "CS(=O)(=O)c1[c]cc2ccc(C=O)cc2n1 + [H]", "bond_dissociation_enthalpy_ev": 5.027}
{"substituent": "acetyl", "molecule": "CC(=O)c1ccc2ccc(S(C)(=O)=O)nc2c1", "product": "CC(=O)c1ccc2c[c]c(S(C)(=O)=O)nc2c1 + [H]", "bond_dissociation_enthalpy_ev": 5.027}
{"substituent": "trifluoromethyl", "molecule": "CS(=O)(=O)c1ccc2ccc(C(F)(F)F)cc2n1", "product": "CS(=O)(=O)c1[c]cc2ccc(C(F)(F)F)cc2n1 + [H]", "bond_dissociation_enthalpy_ev": 5.028}
{"substituent": "acetamido", "molecule": "CC(=O)Nc1ccc2ccc(S(C)(=O)=O)nc2c1", "product": "CC(=O)Nc1ccc2c[c]c(S(C)(=O)=O)nc2c1 + [H]", "bond_dissociation_enthalpy_ev": 5.029}
{"substituent": "nitro", "molecule": "CS(=O)(=O)c1ccc2ccc([N+](=O)[O-])cc2n1", "product": "CS(=O)(=O)c1[c]cc2ccc([N+](=O)[O-])cc2n1 + [H]", "bond_dissociation_enthalpy_ev": 5.029}
{"substituent": "cyano", "molecule": "CS(=O)(=O)c1ccc2ccc(C#N)cc2n1", "product": "CS(=O)(=O)c1[c]cc2ccc(C#N)cc2n1 + [H]", "bond_dissociation_enthalpy_ev": 5.030}
{"substituent": "chloro", "molecule": "CS(=O)(=O)c1ccc2ccc(Cl)cc2n1", "product": "CS(=O)(=O)c1[c]cc2ccc(Cl)cc2n1 + [H]", "bond_dissociation_enthalpy_ev": 5.030}
{"substituent": "hydroxymethyl", "molecule": "CS(=O)(=O)c1ccc2ccc(CO)cc2n1", "product": "CS(=O)(=O)c1[c]cc2ccc(CO)cc2n1 + [H]", "bond_dissociation_enthalpy_ev": 5.030}
{"substituent": "bromo", "molecule": "CS(=O)(=O)c1ccc2ccc(Br)cc2n1", "product": "CS(=O)(=O)c1[c]cc2ccc(Br)cc2n1 + [H]", "bond_dissociation_enthalpy_ev": 5.031}
{"substituent": "methylsulfonyl", "molecule": "CS(=O)(=O)c1ccc2ccc(S(C)(=O)=O)nc2c1", "product": "CS(=O)(=O)c1ccc2c[c]c(S(C)(=O)=O)nc2c1 + [H]", "bond_dissociation_enthalpy_ev": 5.032}
{"substituent": "dimethylamino", "molecule": "CN(C)c1ccc2ccc(S(C)(=O)=O)nc2c1", "product": "CN(C)c1ccc2c[c]c(S(C)(=O)=O)nc2c1 + [H]", "bond_dissociation_enthalpy_ev": 5.032}
{"substituent": "acetoxy", "molecule": "CC(=O)Oc1ccc2ccc(S(C)(=O)=O)nc2c1", "product": "CC(=O)Oc1ccc2c[c]c(S(C)(=O)=O)nc2c1 + [H]", "bond_dissociation_enthalpy_ev": 5.033}
{"substituent": "carbamoyl", "molecule": "CS(=O)(=O)c1ccc2ccc(C(N)=O)cc2n1", "product": "CS(=O)(=O)c1[c]cc2ccc(C(N)=O)cc2n1 + [H]", "bond_dissociation_enthalpy_ev": 5.033}
{"substituent": "mercapto", "molecule": "CS(=O)(=O)c1ccc2ccc(S)cc2n1", "product": "CS(=O)(=O)c1[c]cc2ccc(S)cc2n1 + [H]", "bond_dissociation_enthalpy_ev": 5.033}
{"substituent": "methylthio", "molecule": "CSc1ccc2ccc(S(C)(=O)=O)nc2c1", "product": "CSc1ccc2c[c]c(S(C)(=O)=O)nc2c1 + [H]", "bond_dissociation_enthalpy_ev": 5.033}
{"substituent": "fluoro", "molecule": "CS(=O)(=O)c1ccc2ccc(F)cc2n1", "product": "CS(=O)(=O)c1[c]cc2ccc(F)cc2n1 + [H]", "bond_dissociation_enthalpy_ev": 5.034}
{"substituent": "amino", "molecule": "CS(=O)(=O)c1ccc2ccc(N)cc2n1", "product": "CS(=O)(=O)c1[c]cc2ccc(N)cc2n1 + [H]", "bond_dissociation_enthalpy_ev": 5.036}
{"substituent": "methoxy", "molecule": "COc1ccc2ccc(S(C)(=O)=O)nc2c1", "product": "COc1ccc2c[c]c(S(C)(=O)=O)nc2c1 + [H]", "bond_dissociation_enthalpy_ev": 5.037}
{"substituent": "hydroxy", "molecule": "CS(=O)(=O)c1ccc2ccc(O)cc2n1", "product": "CS(=O)(=O)c1[c]cc2ccc(O)cc2n1 + [H]", "bond_dissociation_enthalpy_ev": 5.038}